Calculated positions (Å), a relaxed molecule. Atoms in the order of the SMILES, hydrogens last

# c1cc(C2=NNCC2)ccn1

atom	x (Å)	y (Å)	z (Å)
C1	-0.636	-1.487	2.577
C2	0.104	-0.839	1.591
C3	-0.540	-0.410	0.434
C4	0.195	0.276	-0.626
N5	-0.367	0.605	-1.738
N6	0.600	1.121	-2.589
C7	1.737	1.574	-1.774
C8	1.672	0.594	-0.607
C9	-1.911	-0.663	0.329
C10	-2.553	-1.314	1.368
N11	-1.943	-1.728	2.487
H12	-0.150	-1.827	3.482
H13	1.163	-0.680	1.734
H14	0.185	1.820	-3.186
H15	1.585	2.598	-1.418
H16	2.662	1.523	-2.343
H17	2.249	-0.312	-0.807
H18	2.014	1.022	0.331
H19	-2.453	-0.353	-0.552
H20	-3.614	-1.517	1.307